Calculated enthalpies of isomers (isolated molecules, 298.15 K)

**C9H12N2O (±0.9 kJ/mol)**

isomer	relative enthalpy (kJ/mol)
CC(C)/C(=N\O)c1ccncc1	0.9
CC(C)/C(=N/O)c1ccncc1	0.0

**C11H19N3O3Si (±1.2 kJ/mol)**

isomer	relative enthalpy (kJ/mol)
CNC[Si@@](C)(c1cc(C(C)=O)c[nH]1)[C@H](C)[N+](=O)[O-]	8.1
CNC[Si@@](C)(c1cc(C(C)=O)c[nH]1)[C@@H](C)[N+](=O)[O-]	0.0

**C12H11NO2 (±3 kJ/mol)**

isomer	relative enthalpy (kJ/mol)
C=C[C@@H](C#N)O/C=C\Oc1ccccc1	226.5
N#Cc1ccc(CO/C=C/[C@@H]2CO2)cc1	216.4
C=CO[C@@H](C#N)/C=C\Oc1ccccc1	208.2
N#Cc1ccc(/C=C\OC[C@@H]2CO2)cc1	202.5
C#CCC(=O)C(=O)Cc1ccc(N)cc1	166.1
C#CC/C(O)=C/C(=O)Cc1ccncc1	164.1
C(=C/c1ccco1)/OCc1ccncc1	142.7
CC(=O)/C=C/OCc1ccc(C#N)cc1	80.1
N#CCC(=O)C(=O)CCc1ccccc1	32.5
Cc1ccc(CC(=O)/C=C(\O)C#N)cc1	21.7
N#CC/C(O)=C/C(=O)Cc1ccccc1	1.5
N#CCC(=O)/C=C(\O)Cc1ccccc1	0.0